Enthalpies of isomers of C5H11NOS, calculated (isolated molecules, 298.15 K, ±0.4 kcal/mol):

isomer: relative enthalpy (kcal/mol)
CCC(=O)N(C)CS: 0.0
CCCC(=S)OCN: 9.6
OC[C@H]1NCCCS1: 10.5